Calculated positions (Å), relaxed positions (Å), forces (eV/Å, ±0.009) and work on the way back, half of force times distance (eV), distorted molecules. Atoms in the order of the SMILES, hydrogens last

**CC(=O)C[C@H]1C(=O)NC(=O)[C@@H]1OC(C)=O**

atom x y z x0 y0 z0 Fx Fy Fz work
C1 2.914 -1.103 1.747 2.976 -1.057 1.836 6.479 -2.042 0.957 0.196
C2 2.182 -0.707 0.566 2.079 -0.669 0.697 -1.484 -1.341 -1.589 -0.053
O3 2.160 -1.326 -0.572 2.081 -1.262 -0.362 0.087 3.116 4.591 0.578
C4 1.318 0.471 1.011 1.164 0.514 0.922 -3.901 -1.979 -0.801 0.293
C5 0.539 0.875 -0.136 0.336 0.847 -0.306 -4.691 -1.426 -4.776 0.902
C6 1.240 1.225 -1.415 1.223 1.178 -1.499 3.744 3.463 2.971 -0.238
O7 2.173 2.018 -1.526 2.198 1.884 -1.496 -0.566 -0.849 0.562 0.058
N8 0.734 0.687 -2.484 0.695 0.544 -2.606 -1.539 -2.431 -6.106 0.576
C9 -0.291 -0.119 -2.378 -0.352 -0.312 -2.331 -7.620 -6.945 3.068 0.975
O10 -1.021 -1.107 -2.978 -0.945 -0.985 -3.130 4.596 5.805 0.981 0.454
C11 -0.677 -0.103 -0.821 -0.606 -0.241 -0.825 7.097 -4.419 1.572 0.554
O12 -1.926 0.157 -0.507 -1.989 0.076 -0.670 -2.012 3.548 -6.597 0.457
C13 -2.607 -0.048 0.470 -2.490 -0.150 0.562 4.774 -6.634 12.274 1.182
C14 -4.006 0.092 0.670 -3.958 0.137 0.602 -1.471 -2.490 -1.558 -0.038
O15 -1.872 -0.583 1.562 -1.815 -0.529 1.485 -3.562 2.739 -4.598 0.149
H16 3.586 -2.048 1.386 3.520 -1.963 1.589 -1.586 1.862 1.363 0.270
H17 3.830 -0.262 1.982 3.680 -0.247 2.031 -2.616 -1.939 -0.766 0.163
H18 2.458 -1.273 2.770 2.391 -1.203 2.744 -0.053 0.252 -1.704 0.033
H19 1.733 1.375 1.194 1.784 1.373 1.192 2.788 2.275 1.419 0.067
H20 0.484 0.340 1.840 0.514 0.301 1.771 2.109 -0.696 -1.254 0.088
H21 -0.195 1.619 -0.068 -0.255 1.743 -0.104 -0.276 2.266 1.275 0.126
H22 1.106 0.664 -3.421 1.117 0.606 -3.519 1.057 0.888 0.134 -0.027
H23 -0.368 -1.230 -0.399 -0.401 -1.212 -0.383 -1.073 2.702 -1.280 0.032
H24 -4.669 -0.501 0.007 -4.472 -0.515 -0.101 0.863 -0.863 0.384 0.070
H25 -4.430 0.072 1.633 -4.330 -0.024 1.607 0.354 0.120 1.136 -0.003
H26 -4.179 0.900 0.136 -4.140 1.163 0.292 -1.499 5.019 -1.661 0.501

Sum of the work: 7.368 eV. Energy above the relaxed shape: 7.987 eV

**CN(C)C/C(O)=C/[C@H]1CO1**

atom x y z x0 y0 z0 Fx Fy Fz work
C1 -2.166 0.309 -2.448 -2.166 0.319 -2.436 -0.174 4.434 1.795 0.033
N2 -1.520 0.520 -1.152 -1.542 0.440 -1.129 0.066 -2.293 0.428 0.096
C3 -1.290 1.888 -0.802 -1.315 1.840 -0.797 -0.879 -0.746 -0.249 0.028
C4 -0.284 -0.256 -1.075 -0.293 -0.311 -1.067 -1.037 -1.313 -0.598 0.038
C5 0.067 -0.519 0.362 0.094 -0.512 0.370 3.668 0.741 0.739 0.055
O6 -0.997 -0.787 1.208 -0.959 -0.809 1.178 4.827 -1.080 1.530 0.081
C7 1.417 -0.432 0.796 1.346 -0.461 0.832 -7.479 -2.097 3.198 0.353
C8 1.635 -0.764 2.284 1.704 -0.717 2.233 5.252 1.556 -5.993 0.371
C9 2.974 -1.288 2.607 3.011 -1.270 2.595 1.469 -0.952 -1.241 0.026
O10 2.739 0.089 2.705 2.744 0.119 2.778 -0.156 0.329 1.300 0.052
H11 -1.489 0.663 -3.197 -1.537 0.732 -3.236 0.187 0.532 -1.036 0.034
H12 -3.103 0.933 -2.394 -3.113 0.855 -2.435 0.841 -0.723 -0.599 0.036
H13 -2.372 -0.658 -2.651 -2.361 -0.729 -2.653 -0.767 -3.147 -0.196 0.108
H14 -2.276 2.328 -0.798 -2.265 2.368 -0.778 0.043 0.748 0.325 0.018
H15 -0.672 2.307 -1.549 -0.655 2.327 -1.529 0.787 1.163 -0.957 0.009
H16 -0.767 1.931 0.136 -0.851 1.916 0.185 -0.104 0.196 0.498 0.015
H17 0.537 0.190 -1.671 0.523 0.176 -1.616 -0.048 -0.077 0.468 0.014
H18 -0.533 -1.248 -1.562 -0.475 -1.287 -1.523 0.392 0.878 0.481 0.004
H19 -1.693 -0.537 0.708 -1.743 -0.549 0.666 -4.091 1.289 -2.455 0.146
H20 2.139 -0.218 0.122 2.143 -0.222 0.141 2.326 0.561 -1.604 -0.012
H21 0.892 -0.831 2.923 0.876 -0.884 2.910 -3.556 -0.412 2.718 0.022
H22 3.772 -1.520 1.755 3.717 -1.498 1.806 -2.004 0.031 1.902 0.104
H23 3.032 -1.861 3.547 3.116 -1.842 3.507 0.436 0.388 -0.452 0.031

Sum of the work: 1.662 eV. Energy above the relaxed shape: 1.645 eV

**C=CCC(=O)OP(=O)(O)O**

atom x y z x0 y0 z0 Fx Fy Fz work
C1 3.440 0.230 -0.338 3.434 0.230 -0.333 3.247 -0.148 0.007 -0.010
C2 2.306 0.517 -0.886 2.235 0.451 -0.865 -3.579 -0.480 2.254 0.167
C3 1.004 0.778 -0.076 1.044 0.859 -0.060 1.396 3.804 -2.039 0.166
C4 -0.195 -0.044 -0.316 -0.135 -0.048 -0.262 1.739 -2.028 0.505 0.070
O5 -0.168 -1.020 -1.034 -0.197 -0.967 -1.036 -0.966 0.839 -0.005 0.036
O6 -1.167 0.240 0.586 -1.175 0.315 0.533 1.431 1.427 -0.699 0.066
P7 -2.452 -0.637 0.744 -2.465 -0.667 0.704 0.264 -3.224 -2.295 0.093
O8 -2.210 -1.770 1.627 -2.213 -1.754 1.629 -0.570 0.588 0.115 0.006
O9 -3.508 0.416 1.032 -3.562 0.367 1.134 -2.934 0.027 5.675 0.368
O10 -2.877 -0.951 -0.762 -2.903 -0.990 -0.760 -2.246 1.277 2.369 0.007
H11 3.591 0.355 0.724 3.605 0.324 0.732 0.105 -0.306 0.090 0.006
H12 4.338 -0.014 -0.982 4.274 -0.054 -0.948 -1.149 0.339 0.981 0.047
H13 2.128 0.411 -1.879 2.084 0.337 -1.930 -0.200 -0.177 -2.916 0.085
H14 0.741 1.877 -0.365 0.705 1.864 -0.326 0.014 -1.595 0.478 0.019
H15 1.226 0.882 0.954 1.267 0.884 1.007 0.010 -0.294 1.168 0.031
H16 -3.835 0.158 2.062 -3.849 0.199 2.034 1.037 1.324 -4.080 0.077
H17 -2.202 -1.304 -1.265 -2.146 -1.351 -1.249 2.404 -1.375 -1.608 0.087

Sum of the work: 1.320 eV. Energy above the relaxed shape: 1.380 eV

**C=C[C@H](CF)C[C@@H](C=C)C(C)=O**

atom x y z x0 y0 z0 Fx Fy Fz work
C1 -1.520 -2.117 -1.121 -1.504 -2.045 -1.177 -3.784 20.360 -3.661 0.805
C2 -0.406 -1.656 -1.418 -0.302 -1.536 -1.446 6.276 7.044 -1.516 0.770
C3 0.091 -0.073 -1.634 -0.042 -0.078 -1.683 -3.302 -1.951 -0.644 0.240
C4 0.715 0.046 -2.985 0.533 0.153 -3.068 -14.116 7.305 -1.723 1.747
F5 1.744 -0.528 -3.161 1.756 -0.499 -3.196 8.540 -4.012 -1.726 0.023
C6 1.057 0.505 -0.662 0.892 0.519 -0.624 -8.436 1.892 3.533 0.776
C7 0.309 0.322 0.780 0.394 0.344 0.807 4.441 -1.927 2.544 0.202
C8 1.351 1.008 1.912 1.356 0.959 1.787 -0.003 -0.431 -1.129 0.081
C9 2.007 0.300 2.921 1.918 0.307 2.803 -1.507 5.438 -3.946 0.319
C10 -0.990 0.966 1.082 -0.963 1.010 1.024 -1.633 0.096 -1.458 0.022
C11 -1.927 0.434 2.073 -1.830 0.417 2.099 0.288 -5.681 -2.905 0.024
O12 -1.368 1.977 0.550 -1.303 1.975 0.374 0.641 1.758 -1.370 0.140
H13 -1.570 -2.903 -0.936 -1.645 -3.105 -1.016 -2.517 -21.728 4.697 2.101
H14 -2.370 -1.380 -1.123 -2.381 -1.412 -1.119 0.656 -1.183 0.515 0.016
H15 0.514 -2.024 -1.655 0.560 -2.192 -1.500 1.927 -3.036 0.125 0.309
H16 -0.893 0.449 -1.648 -0.994 0.459 -1.653 0.889 0.284 -0.072 -0.043
H17 0.487 1.289 -3.259 0.710 1.214 -3.242 2.232 -2.731 0.625 0.357
H18 -0.259 -0.233 -3.733 -0.127 -0.242 -3.839 2.740 -0.329 1.182 0.120
H19 1.876 -0.002 -0.746 1.876 0.057 -0.707 5.399 -2.140 0.221 -0.059
H20 0.956 1.569 -0.774 1.011 1.586 -0.826 1.160 0.536 -0.500 0.049
H21 0.325 -0.821 1.088 0.291 -0.717 1.047 -0.348 2.228 -0.693 0.136
H22 1.547 2.121 1.618 1.583 2.008 1.625 -0.025 -2.165 0.784 0.125
H23 2.630 0.933 3.485 2.607 0.800 3.474 0.906 -0.074 1.028 -0.011
H24 1.538 -0.531 3.203 1.707 -0.739 2.985 -0.903 -3.660 1.278 0.165
H25 -1.305 0.177 2.797 -1.251 0.272 3.011 2.377 -0.912 4.254 0.476
H26 -2.334 -0.683 1.854 -2.169 -0.567 1.769 0.720 2.582 -0.195 0.217
H27 -2.674 1.025 2.369 -2.686 1.056 2.289 -2.615 2.437 0.755 0.023

Sum of the work: 9.132 eV. Energy above the relaxed shape: 8.613 eV